Conformers (calculated, isolated molecules, atoms numbered as in the SMILES, hydrogens last, ±0.4 kJ/mol)

C1CC[C@H]2CC[C@H]3CSCO[C@@H]3[C@@H]2CC1

conformer,shape,energy above the lowest (kJ/mol)
1,differs in other angles,0.0
2,differs in other angles,17.3
3,differs in other angles,19.6
4,differs in other angles,24.5
5,differs in other angles,32.6

CCO[C@H]1[C@H](CO)NCN[C@H]1CCc1ccnnn1

conformer,shape,energy above the lowest (kJ/mol)
1,C1-C2-O3-C4 -83°; C2-O3-C4-C5 150°; C4-C5-C6-O7 179°; C5-C6-O7-H29 39°; N10-C11-C12-C13 -151°; O3 on C4 equatorial; C6 on C5 equatorial; C12 on C11 axial; hydrogen bond O7-H···N8 2.24 Å,0.0
2,C1-C2-O3-C4 -180°; C2-O3-C4-C5 150°; C4-C5-C6-O7 -67°; C5-C6-O7-H29 -88°; N10-C11-C12-C13 -150°; O3 on C4 equatorial; C6 on C5 equatorial; C12 on C11 axial,1.3
3,C1-C2-O3-C4 75°; C2-O3-C4-C5 115°; C4-C5-C6-O7 -60°; C5-C6-O7-H29 -41°; N10-C11-C12-C13 -59°; O3 on C4 equatorial; C6 on C5 equatorial; C12 on C11 axial; hydrogen bond O7-H···N8 2.29 Å; hydrogen bond N10-H···N19 2.25 Å,2.4
4,C1-C2-O3-C4 179°; C2-O3-C4-C5 78°; C4-C5-C6-O7 178°; C5-C6-O7-H29 83°; N10-C11-C12-C13 -64°; O3 on C4 axial; C6 on C5 axial; C12 on C11 equatorial,5.6
5,C1-C2-O3-C4 76°; C2-O3-C4-C5 80°; C4-C5-C6-O7 179°; C5-C6-O7-H29 -69°; N10-C11-C12-C13 -173°; O3 on C4 axial; C6 on C5 axial; C12 on C11 equatorial,9.6

CCO[C@H]1[C@@H](CCc2ccnnn2)NCN[C@H]1CO

conformer,shape,energy above the lowest (kJ/mol)
1,C1-C2-O3-C4 179°; C2-O3-C4-C5 131°; C4-C5-C6-C7 -93°; C5-C6-C7-C8 61°; C6-C7-C8-C9 -111°; O3 on C4 axial; C6 on C5 equatorial; C18 on C17 equatorial; hydrogen bond O19-H···N16 2.25 Å,0.0
2,C1-C2-O3-C4 176°; C2-O3-C4-C5 134°; C4-C5-C6-C7 178°; C5-C6-C7-C8 55°; C6-C7-C8-C9 -107°; O3 on C4 axial; C6 on C5 equatorial; C18 on C17 equatorial; hydrogen bond O19-H···N16 2.25 Å,3.9
3,C1-C2-O3-C4 -178°; C2-O3-C4-C5 121°; C4-C5-C6-C7 -171°; C5-C6-C7-C8 -175°; C6-C7-C8-C9 105°; O3 on C4 axial; C6 on C5 equatorial; C18 on C17 equatorial,11.4
4,C1-C2-O3-C4 -83°; C2-O3-C4-C5 137°; C4-C5-C6-C7 -178°; C5-C6-C7-C8 56°; C6-C7-C8-C9 -121°; O3 on C4 axial; C6 on C5 equatorial; C18 on C17 equatorial; hydrogen bond O19-H···N16 2.23 Å,14.5

CCO[C@H]1[C@@H](CO)NCN[C@@H]1CCc1ccnnn1

conformer,shape,energy above the lowest (kJ/mol)
1,C1-C2-O3-C4 179°; C2-O3-C4-C5 154°; C4-C5-C6-O7 -173°; C5-C6-O7-H29 -166°; N10-C11-C12-C13 50°; O3 on C4 axial; C6 on C5 equatorial; C12 on C11 axial,0.0
2,C1-C2-O3-C4 173°; C2-O3-C4-C5 71°; C4-C5-C6-O7 178°; C5-C6-O7-H29 -37°; N10-C11-C12-C13 62°; O3 on C4 equatorial; C6 on C5 axial; C12 on C11 equatorial; hydrogen bond O7-H···N8 2.17 Å,1.1
3,C1-C2-O3-C4 -84°; C2-O3-C4-C5 151°; C4-C5-C6-O7 -176°; C5-C6-O7-H29 72°; N10-C11-C12-C13 51°; O3 on C4 axial; C6 on C5 equatorial; C12 on C11 axial,5.8
4,C1-C2-O3-C4 179°; C2-O3-C4-C5 153°; C4-C5-C6-O7 -172°; C5-C6-O7-H29 -161°; N10-C11-C12-C13 139°; O3 on C4 axial; C6 on C5 equatorial; C12 on C11 axial,9.2
5,C1-C2-O3-C4 178°; C2-O3-C4-C5 152°; C4-C5-C6-O7 -176°; C5-C6-O7-H29 70°; N10-C11-C12-C13 52°; O3 on C4 axial; C6 on C5 equatorial; C12 on C11 axial,9.2